## Geometry, computed (isolated molecules, Å, at the energy minimum)

### O=[N+]([O-])[C@@]12CNCC[C@@H]1CNC2, C7H13N3O2

Rotational constants (GHz): 1.252, 1.057, 0.755

25
C7H13N3O2
H 0.8589 1.9411 0.7313
H 1.1029 -0.6587 2.2960
C -0.5816 -0.3891 -0.2601
H 1.5167 -0.8659 -0.2514
H 2.0661 0.5784 -2.0896
H -1.6357 0.7933 -1.7113
C 0.9065 0.0368 -0.2944
C 0.6955 0.3522 2.1718
H 0.4407 -0.9322 -2.7711
O -0.0108 -2.6043 -0.7260
N -0.6800 -1.8760 -0.0053
C 1.2582 0.9356 0.8846
H -1.7410 -0.9345 -2.0658
N 0.0922 -0.0049 -2.5576
C -1.3492 0.3842 0.7998
H -1.3704 1.4198 0.4511
H -1.1144 -0.4971 2.5958
H 0.8020 1.7272 -1.6449
H 2.3406 1.0328 0.9674
H -2.3819 0.0470 0.8519
H 1.0228 0.9394 3.0297
O -1.4397 -2.2765 0.8642
C -1.0810 -0.1472 -1.7095
C 1.0579 0.6650 -1.6915
N -0.7752 0.3337 2.1352

### O=[N+]([O-])[C@@]12CNCC[C@H]1CNC2, C7H13N3O2

Rotational constants (GHz): 1.355, 1.005, 0.823

25
C7H13N3O2
H 1.1920 1.8370 -0.6568
C 1.5138 0.8199 -0.4201
N 1.5995 0.0528 -1.6553
C -1.9019 -0.0286 0.9298
H -0.9963 1.1845 -0.5538
H -2.1567 -1.0762 1.0690
H 2.0731 -0.8216 -1.4713
C -0.7939 -0.7389 -1.3969
C 0.0756 0.9922 1.8068
C 0.3150 -0.1865 -2.3091
C 0.4818 0.2394 0.5353
H -0.0260 0.7669 -2.7232
H -0.5786 -1.7674 -1.0992
H 0.0524 2.0558 1.5580
H -1.7428 -0.7459 -1.9360
O 0.1299 -1.9226 1.4027
N -1.2672 0.5165 2.1551
H -1.1734 -0.2366 2.8200
H -2.8123 0.5228 0.6969
H 0.4905 -0.8558 -3.1494
H 2.5001 0.8734 0.0309
O 2.1617 -1.3653 0.9325
H 0.7675 0.8556 2.6360
C -0.8657 0.1618 -0.1798
N 0.9620 -1.1330 0.9779

### C[C@@]1(C(=O)c2nc[nH]n2)CO[C@@H]2C[C@](O)(Cl)CCO[C@@H]21, C12H16ClN3O4

Rotational constants (GHz): 0.596, 0.204, 0.173

36
C12H16ClN3O4
O 0.5302 0.6521 -0.5454
C 1.5356 -0.2551 -2.5781
C -1.1582 -0.7206 2.4437
C -0.1534 0.1397 1.6727
H 2.9061 -0.6274 -0.3553
C 1.8774 -1.6011 -1.9546
N -2.2699 3.1969 0.8570
C -1.8071 1.9556 0.8650
C -0.6033 1.5863 1.6699
Cl 3.3036 -2.2342 -2.9098
H -0.5723 -0.1407 -2.0909
N -3.3288 3.0974 0.0380
H 0.6644 -2.4865 0.5037
O 0.8324 -2.5180 -2.0494
H 1.9002 0.7866 1.8965
H 0.6194 -2.6410 -2.9790
C 0.3454 0.4322 -1.9306
C 1.1427 -1.5070 0.4980
N -2.5216 1.0787 0.0973
H -0.8330 -0.8386 -0.1635
C 0.0773 -0.4215 0.2655
C -3.4707 1.8359 -0.4059
H -2.1225 -0.7404 1.9402
H 1.3261 -0.4022 -3.6409
H -4.2568 1.5261 -1.0718
H -3.8875 3.9085 -0.1576
H 2.9180 -2.3846 -0.2594
O -0.0449 2.4241 2.3401
C 2.3001 -1.5210 -0.4957
H 1.2642 -0.0153 3.3481
H -1.2915 -0.3311 3.4528
C 1.2469 -0.0094 2.2612
H -0.7785 -1.7385 2.5227
H 2.4133 0.3857 -2.5044
H 0.2173 1.4140 -2.3859
O 1.6794 -1.2857 1.8058

### C[C@@]1(C(=O)c2nc[nH]n2)CO[C@@H]2C[C@](O)(Cl)CCO[C@H]21, C12H16ClN3O4

Rotational constants (GHz): 0.925, 0.146, 0.141

36
C12H16ClN3O4
C 1.0649 2.6278 -2.1232
O -2.4554 0.0898 1.2412
H -0.5123 1.2931 0.6905
N -3.3217 -3.7141 2.3957
H -4.1141 -4.1515 2.8309
H 1.2655 -2.0807 0.5360
O 1.6240 -0.1311 1.1534
H 2.9602 1.9540 0.7071
H 4.0645 2.7067 -1.0885
H -1.8611 -5.2676 2.2566
O 3.3439 2.5401 -1.7028
C 0.7569 -1.2580 1.0448
H 1.8539 0.1881 -0.8834
H -0.7356 -2.6898 -0.8219
C -1.7661 -0.8762 1.0116
H -1.4817 -1.3025 -1.6490
C 1.4038 0.6605 0.0009
O -0.6439 1.0618 -1.3414
H 0.5097 -1.5777 2.0530
H 1.3341 2.5759 0.9259
H -1.0511 2.6909 -2.4301
C -2.1280 -4.2424 2.0698
C -0.3623 2.4225 -1.6329
C 1.9805 2.0393 0.2336
H 0.2635 -1.5181 -1.6892
C -2.1807 -2.2195 1.5223
C -0.1197 0.6517 -0.1070
N -3.3777 -2.4172 2.0559
Cl 2.1453 4.5987 -0.5807
C -0.6241 -1.6368 -1.0691
H -0.5872 3.0529 -0.7656
N -1.3752 -3.3232 1.5082
H 1.1108 3.4819 -2.7966
C -0.4747 -0.8061 0.2087
H 1.3481 1.7471 -2.7012
C 2.1433 2.8300 -1.0635

### C=C[C@@H](N/C=C/c1ccco1)C(N)=O, C10H12N2O2

Rotational constants (GHz): 1.722, 0.269, 0.236

26
C10H12N2O2
C -0.1629 -0.5689 -1.7870
H 1.4130 0.1950 3.8787
H -1.1074 -0.7651 -2.2777
H 0.8307 -0.1073 0.0103
C -2.5992 0.6922 2.0621
H 0.3834 -1.1566 -4.6398
O 2.2261 -0.4070 -2.0485
C -1.1598 0.5392 1.5538
C -0.2367 -0.0373 2.5867
C -0.1207 -0.2945 -0.4719
H -0.8250 1.5619 1.3230
C 1.1719 -0.9273 -3.9450
N -1.2118 -0.2940 0.3760
H 0.9731 1.6661 2.8490
C 3.1632 -0.5392 -3.0305
C 1.0103 -0.6476 -2.6202
O -3.5538 0.4913 1.3363
C 2.5769 -0.8563 -4.2083
H -2.1257 -0.2704 -0.0562
C 0.7672 0.6433 3.1379
H -1.9081 1.1780 3.9344
N -2.7118 1.1214 3.3378
H 3.0794 -1.0205 -5.1446
H -0.4235 -1.0704 2.8567
H -3.6306 1.2517 3.7177
H 4.1816 -0.3776 -2.7307

### C=C[C@@H](N/C=C\c1ccco1)C(N)=O, C10H12N2O2

Rotational constants (GHz): 1.440, 0.353, 0.288

26
C10H12N2O2
C 2.6315 0.2636 -0.6865
O -1.0651 0.5244 2.3964
C 3.9744 0.4270 -0.8706
H 0.2094 0.3923 0.6626
C -3.4821 -1.0984 -1.2616
C -1.6169 -0.4982 0.2892
C 0.3051 -0.4795 -1.1913
H -4.2526 -0.8283 -1.9688
H -3.3628 -2.1489 -1.0287
H 4.5396 0.0754 -1.7152
N -3.2122 -0.1136 2.0885
H -3.9204 -0.3996 1.4394
C -1.9293 0.0442 1.6907
O 2.2621 0.8392 0.4993
C 4.4600 1.1421 0.2675
H -1.5695 -1.5915 0.4053
N -0.3503 0.0594 -0.1101
H -0.3389 -0.9952 -1.8923
C 3.3862 1.3645 1.0621
C 1.6201 -0.3808 -1.4811
H -2.8017 0.8707 -0.9574
H -3.4712 0.2241 2.9967
H 1.9616 -0.8208 -2.4054
C -2.6971 -0.1779 -0.7029
H 3.2495 1.8561 2.0068
H 5.4708 1.4495 0.4673